Calculated conformers of O[C@H]([C@H]1CC[C@H]2C[C@H]21)[C@H]1CCC[C@@H]2CCCC[C@H]2N1 (isolated molecules, atoms numbered as in the SMILES, hydrogens last, machine-learned potential, ±0.4 kJ/mol)

conformer: shape | energy above the lowest (kJ/mol)
- 1: H20-O1-C2-C3 162°; O1-C2-C3-C4 -59°; O1-C2-C9-C10 -178°; C12 on C13 equatorial; N19 on C18 equatorial; hydrogen bond O1-H···N19 2.07 Å | 0.0
- 2: H20-O1-C2-C3 162°; O1-C2-C3-C4 48°; O1-C2-C9-C10 -175°; C12 on C13 equatorial; N19 on C18 equatorial; hydrogen bond O1-H···N19 2.01 Å | 2.7
- 3: H20-O1-C2-C3 65°; O1-C2-C3-C4 56°; O1-C2-C9-C10 -76°; C12 on C13 equatorial; N19 on C18 equatorial | 4.0
- 4: H20-O1-C2-C3 -54°; O1-C2-C3-C4 -64°; O1-C2-C9-C10 179°; C12 on C13 equatorial; N19 on C18 equatorial; hydrogen bond N19-H···O1 2.17 Å | 5.6
- 5: H20-O1-C2-C3 79°; O1-C2-C3-C4 -59°; O1-C2-C9-C10 -85°; C12 on C13 equatorial; N19 on C18 equatorial; hydrogen bond O1-H···N19 2.12 Å | 12.4